A distorted molecule, calculated positions (Å), relaxed positions (Å), forces (meV/Å, ±9) and work on the way back, half of force times distance (meV). Atoms in the order of the SMILES, hydrogens last

CC(C)(C)CC(=O)O/N=C/S(C)(=O)=O:

29
positions, relaxed positions, forces, work
C 1.092 -2.030 3.186 1.105 -2.006 3.040 -2518 1549 -2698 199
C 0.360 -1.769 1.632 0.533 -1.698 1.658 7013 6758 2393 878
C -0.252 -2.926 1.219 -0.244 -2.910 1.150 -4851 -1941 -3487 85
C 1.566 -1.363 0.640 1.673 -1.372 0.696 2403 -3513 1800 195
C -0.384 -0.306 1.878 -0.404 -0.480 1.814 -6220 -8532 -3955 931
C -0.991 0.041 0.501 -0.940 0.011 0.501 5645 3052 4549 98
O -1.730 -0.525 -0.159 -1.811 -0.473 -0.152 -2892 -1779 -2287 63
O -0.181 1.187 0.116 -0.234 1.145 0.122 -2246 -1411 -1370 85
N -0.654 1.492 -1.193 -0.622 1.608 -1.141 4450 6637 -500 443
C 0.086 2.740 -1.499 0.017 2.664 -1.427 -4367 -5973 282 388
S -0.319 3.415 -3.083 -0.299 3.433 -2.990 3550 3688 3513 232
C -1.437 2.343 -3.597 -1.526 2.412 -3.725 -8315 6356 -3258 798
O -0.930 4.738 -2.750 -0.860 4.717 -2.699 1238 -2904 -1626 32
O 0.960 3.258 -3.783 0.915 3.335 -3.740 -2072 654 -31 71
H 0.191 -2.292 3.837 0.308 -2.221 3.753 1599 672 -402 134
H 1.649 -2.899 2.936 1.759 -2.877 2.992 920 -656 513 58
H 1.702 -1.089 3.392 1.686 -1.165 3.419 -903 -1591 249 71
H 0.384 -3.789 1.108 0.424 -3.767 1.065 72 -223 371 -9
H -1.139 -3.023 1.804 -1.048 -3.172 1.838 -509 -1259 1147 90
H -0.838 -2.791 0.227 -0.687 -2.721 0.173 1430 -137 894 79
H 2.442 -2.243 0.610 2.372 -2.207 0.649 -2326 1696 218 116
H 2.166 -0.557 1.032 2.221 -0.486 1.019 -233 668 -13 17
H 1.361 -1.250 -0.401 1.303 -1.192 -0.315 -739 387 -576 8
H 0.091 0.316 2.454 0.135 0.330 2.305 2763 3535 2515 -102
H -1.268 -0.823 2.390 -1.258 -0.760 2.428 676 1513 75 52
H 0.804 3.125 -0.814 0.755 3.152 -0.796 392 433 247 -2
H -1.824 2.840 -4.696 -1.735 2.882 -4.684 1473 -1030 2512 59
H -2.515 2.437 -3.149 -2.409 2.403 -3.095 2416 -75 75 131
H -1.271 1.439 -3.832 -1.127 1.411 -3.859 2150 -6573 -1149 262

Sum of the work: 5465 meV. Energy above the relaxed shape: 5874 meV